Computed effects of one substituent (isolated molecules, 298.15 K, ±2 kJ/mol):

Bond dissociation enthalpy

substituent,molecule,product,bond dissociation enthalpy (kJ/mol)
acetamido,CC(=O)NC1CCN(C(C)=O)CC1,CC(=O)NC1C[CH]N(C(C)=O)CC1 + [H],382
dimethylamino,CC(=O)N1CCC(N(C)C)CC1,CC(=O)N1[CH]CC(N(C)C)CC1 + [H],385
isopropyl,CC(=O)N1CCC(C(C)C)CC1,CC(=O)N1[CH]CC(C(C)C)CC1 + [H],385
carbamoyl,CC(=O)N1CCC(C(N)=O)CC1,CC(=O)N1[CH]CC(C(N)=O)CC1 + [H],385
tert-butyl,CC(=O)N1CCC(C(C)(C)C)CC1,CC(=O)N1[CH]CC(C(C)(C)C)CC1 + [H],385
methylthio,CSC1CCN(C(C)=O)CC1,CSC1C[CH]N(C(C)=O)CC1 + [H],386
methoxy,COC1CCN(C(C)=O)CC1,COC1C[CH]N(C(C)=O)CC1 + [H],386
methyl,CC(=O)N1CCC(C)CC1,CC(=O)N1[CH]CC(C)CC1 + [H],386
phenyl,CC(=O)N1CCC(c2ccccc2)CC1,CC(=O)N1[CH]CC(c2ccccc2)CC1 + [H],386
carboxy,CC(=O)N1CCC(C(=O)O)CC1,CC(=O)N1[CH]CC(C(=O)O)CC1 + [H],387
formyl,CC(=O)N1CCC(C=O)CC1,CC(=O)N1[CH]CC(C=O)CC1 + [H],387
methoxycarbonyl,COC(=O)C1CCN(C(C)=O)CC1,COC(=O)C1C[CH]N(C(C)=O)CC1 + [H],387
acetoxy,CC(=O)OC1CCN(C(C)=O)CC1,CC(=O)OC1C[CH]N(C(C)=O)CC1 + [H],387
methylsulfonyl,CC(=O)N1CCC(S(C)(=O)=O)CC1,CC(=O)N1[CH]CC(S(C)(=O)=O)CC1 + [H],387
bromo,CC(=O)N1CCC(Br)CC1,CC(=O)N1[CH]CC(Br)CC1 + [H],387
hydroxy,CC(=O)N1CCC(O)CC1,CC(=O)N1[CH]CC(O)CC1 + [H],388
hydroxymethyl,CC(=O)N1CCC(CO)CC1,CC(=O)N1[CH]CC(CO)CC1 + [H],388
acetyl,CC(=O)C1CCN(C(C)=O)CC1,CC(=O)C1C[CH]N(C(C)=O)CC1 + [H],388
cyano,CC(=O)N1CCC(C#N)CC1,CC(=O)N1[CH]CC(C#N)CC1 + [H],388
mercapto,CC(=O)N1CCC(S)CC1,CC(=O)N1[CH]CC(S)CC1 + [H],388
vinyl,C=CC1CCN(C(C)=O)CC1,C=CC1C[CH]N(C(C)=O)CC1 + [H],388
amino,CC(=O)N1CCC(N)CC1,CC(=O)N1[CH]CC(N)CC1 + [H],390
benzyl,CC(=O)N1CCC(Cc2ccccc2)CC1,CC(=O)N1[CH]CC(Cc2ccccc2)CC1 + [H],391
ethyl,CCC1CCN(C(C)=O)CC1,CCC1C[CH]N(C(C)=O)CC1 + [H],391
H,CC(=O)N1CCCCC1,CC(=O)N1[CH]CCCC1 + [H],392
ethynyl,C#CC1CCN(C(C)=O)CC1,C#CC1C[CH]N(C(C)=O)CC1 + [H],392
trifluoromethyl,CC(=O)N1CCC(C(F)(F)F)CC1,CC(=O)N1[CH]CC(C(F)(F)F)CC1 + [H],393
nitro,CC(=O)N1CCC([N+](=O)[O-])CC1,CC(=O)N1[CH]CC([N+](=O)[O-])CC1 + [H],393
chloro,CC(=O)N1CCC(Cl)CC1,CC(=O)N1[CH]CC(Cl)CC1 + [H],393
fluoro,CC(=O)N1CCC(F)CC1,CC(=O)N1[CH]CC(F)CC1 + [H],395
aminomethyl,CC(=O)N1CCC(CN)CC1,CC(=O)N1[CH]CC(CN)CC1 + [H],396
cyclopropyl,CC(=O)N1CCC(C2CC2)CC1,CC(=O)N1[CH]CC(C2CC2)CC1 + [H],397

substituent,molecule,product,bond dissociation enthalpy (kJ/mol)
cyclopropyl,COCNc1cccc(C2CC2)c1,COC[NH] + [c]1cccc(C2CC2)c1,421
methyl,COCNc1cccc(C)c1,COC[NH] + Cc1c[c]ccc1,425
H,COCNc1ccccc1,COC[NH] + [c]1ccccc1,425
ethyl,CCc1cccc(NCOC)c1,CCc1c[c]ccc1 + COC[NH],425
tert-butyl,COCNc1cccc(C(C)(C)C)c1,COC[NH] + CC(C)(C)c1c[c]ccc1,425
isopropyl,COCNc1cccc(C(C)C)c1,COC[NH] + CC(C)c1c[c]ccc1,425
dimethylamino,COCNc1cccc(N(C)C)c1,COC[NH] + CN(C)c1c[c]ccc1,425
aminomethyl,COCNc1cccc(CN)c1,COC[NH] + NCc1c[c]ccc1,426
benzyl,COCNc1cccc(Cc2ccccc2)c1,COC[NH] + [c]1cccc(Cc2ccccc2)c1,426
methoxy,COCNc1cccc(OC)c1,COC[NH] + COc1c[c]ccc1,426
amino,COCNc1cccc(N)c1,COC[NH] + Nc1c[c]ccc1,426
vinyl,C=Cc1cccc(NCOC)c1,C=Cc1c[c]ccc1 + COC[NH],426
hydroxymethyl,COCNc1cccc(CO)c1,COC[NH] + OCc1c[c]ccc1,426
phenyl,COCNc1cccc(-c2ccccc2)c1,COC[NH] + [c]1cccc(-c2ccccc2)c1,426
acetamido,COCNc1cccc(NC(C)=O)c1,COC[NH] + CC(=O)Nc1c[c]ccc1,427
methylthio,COCNc1cccc(SC)c1,COC[NH] + CSc1c[c]ccc1,427
ethynyl,C#Cc1cccc(NCOC)c1,C#Cc1c[c]ccc1 + COC[NH],427
mercapto,COCNc1cccc(S)c1,COC[NH] + Sc1c[c]ccc1,427
methoxycarbonyl,COCNc1cccc(C(=O)OC)c1,COC[NH] + COC(=O)c1c[c]ccc1,427
hydroxy,COCNc1cccc(O)c1,COC[NH] + Oc1c[c]ccc1,427
chloro,COCNc1cccc(Cl)c1,COC[NH] + Clc1c[c]ccc1,427
bromo,COCNc1cccc(Br)c1,COC[NH] + Brc1c[c]ccc1,427
fluoro,COCNc1cccc(F)c1,COC[NH] + Fc1c[c]ccc1,428
acetoxy,COCNc1cccc(OC(C)=O)c1,COC[NH] + CC(=O)Oc1c[c]ccc1,428
acetyl,COCNc1cccc(C(C)=O)c1,COC[NH] + CC(=O)c1c[c]ccc1,429
carboxy,COCNc1cccc(C(=O)O)c1,COC[NH] + O=C(O)c1c[c]ccc1,429
formyl,COCNc1cccc(C=O)c1,COC[NH] + O=Cc1c[c]ccc1,429
carbamoyl,COCNc1cccc(C(N)=O)c1,COC[NH] + NC(=O)c1c[c]ccc1,430
trifluoromethyl,COCNc1cccc(C(F)(F)F)c1,COC[NH] + FC(F)(F)c1c[c]ccc1,430
cyano,COCNc1cccc(C#N)c1,COC[NH] + N#Cc1c[c]ccc1,431
methylsulfonyl,COCNc1cccc(S(C)(=O)=O)c1,COC[NH] + CS(=O)(=O)c1c[c]ccc1,432
nitro,COCNc1cccc([N+](=O)[O-])c1,COC[NH] + O=[N+]([O-])c1c[c]ccc1,432

Deprotonation enthalpy

substituent,molecule,product,deprotonation enthalpy (kJ/mol)
nitro,COc1ccc([N+](=O)[O-])[nH]1,COc1ccc([N+](=O)[O-])[n-]1,1388
methylsulfonyl,COc1ccc(S(C)(=O)=O)[nH]1,COc1ccc(S(C)(=O)=O)[n-]1,1398
cyano,COc1ccc(C#N)[nH]1,COc1ccc(C#N)[n-]1,1402
carboxy,COc1ccc(C(=O)O)[nH]1,COc1ccc(C(=O)O)[n-]1,1414
trifluoromethyl,COc1ccc(C(F)(F)F)[nH]1,COc1ccc(C(F)(F)F)[n-]1,1423
formyl,COc1ccc(C=O)[nH]1,COc1ccc(C=O)[n-]1,1425
carbamoyl,COc1ccc(C(N)=O)[nH]1,COc1ccc(C(N)=O)[n-]1,1427
bromo,COc1ccc(Br)[nH]1,COc1ccc(Br)[n-]1,1435
acetoxy,COc1ccc(OC(C)=O)[nH]1,COc1ccc(OC(C)=O)[n-]1,1435
mercapto,COc1ccc(S)[nH]1,COc1ccc(S)[n-]1,1438
chloro,COc1ccc(Cl)[nH]1,COc1ccc(Cl)[n-]1,1439
phenyl,COc1ccc(-c2ccccc2)[nH]1,COc1ccc(-c2ccccc2)[n-]1,1440
methoxycarbonyl,COC(=O)c1ccc(OC)[nH]1,COC(=O)c1ccc(OC)[n-]1,1442
fluoro,COc1ccc(F)[nH]1,COc1ccc(F)[n-]1,1443
ethynyl,C#Cc1ccc(OC)[nH]1,C#Cc1ccc(OC)[n-]1,1447
acetamido,COc1ccc(NC(C)=O)[nH]1,COc1ccc(NC(C)=O)[n-]1,1449
hydroxymethyl,COc1ccc(CO)[nH]1,COc1ccc(CO)[n-]1,1457
vinyl,C=Cc1ccc(OC)[nH]1,C=Cc1ccc(OC)[n-]1,1458
methylthio,COc1ccc(SC)[nH]1,COc1ccc(SC)[n-]1,1461
hydroxy,COc1ccc(O)[nH]1,COc1ccc(O)[n-]1,1462
benzyl,COc1ccc(Cc2ccccc2)[nH]1,COc1ccc(Cc2ccccc2)[n-]1,1467
aminomethyl,COc1ccc(CN)[nH]1,COc1ccc(CN)[n-]1,1470
methoxy,COc1ccc(OC)[nH]1,COc1ccc(OC)[n-]1,1472
tert-butyl,COc1ccc(C(C)(C)C)[nH]1,COc1ccc(C(C)(C)C)[n-]1,1473
dimethylamino,COc1ccc(N(C)C)[nH]1,COc1ccc(N(C)C)[n-]1,1473
isopropyl,COc1ccc(C(C)C)[nH]1,COc1ccc(C(C)C)[n-]1,1476
cyclopropyl,COc1ccc(C2CC2)[nH]1,COc1ccc(C2CC2)[n-]1,1480
amino,COc1ccc(N)[nH]1,COc1ccc(N)[n-]1,1480
ethyl,CCc1ccc(OC)[nH]1,CCc1ccc(OC)[n-]1,1481
H,COc1ccc[nH]1,COc1ccc[n-]1,1485
methyl,COc1ccc(C)[nH]1,COc1ccc(C)[n-]1,1486